Conformers of OCC/C=C/C=C/C=C/C1CC1 (calculated, isolated molecules, atoms numbered as in the SMILES, hydrogens last, machine-learned potential, ±0.4 kJ/mol)

conformer	shape	energy above the lowest (kJ/mol)
1	H13-O1-C2-C3 -51°; O1-C2-C3-C4 63°; C2-C3-C4-C5 -107°; C4-C5-C6-C7 179°; C6-C7-C8-C9 178°	0.00
2	H13-O1-C2-C3 -52°; O1-C2-C3-C4 -58°; C2-C3-C4-C5 125°; C4-C5-C6-C7 180°; C6-C7-C8-C9 -180°	8.43
3	H13-O1-C2-C3 176°; O1-C2-C3-C4 -67°; C2-C3-C4-C5 116°; C4-C5-C6-C7 180°; C6-C7-C8-C9 179°	8.75
4	H13-O1-C2-C3 -178°; O1-C2-C3-C4 179°; C2-C3-C4-C5 1°; C4-C5-C6-C7 180°; C6-C7-C8-C9 -180°	9.02
5	H13-O1-C2-C3 178°; O1-C2-C3-C4 176°; C2-C3-C4-C5 114°; C4-C5-C6-C7 29°; C6-C7-C8-C9 -180°	14.25